**Conformers, calculated (gas phase, atoms numbered as in the SMILES, hydrogens last, from a machine-learned potential, ±0.004 eV)**

**CN(/C=C/C=O)CC1CC1**

{"conformer": "1", "shape": "C1-N2-C3-C4 5°; C3-C4-C5-O6 180°; C1-N2-C7-C8 70°; N2-C7-C8-C9 -87°", "relative_energy_ev": 0.000}
{"conformer": "2", "shape": "C1-N2-C3-C4 -5°; C3-C4-C5-O6 180°; C1-N2-C7-C8 -68°; N2-C7-C8-C9 89°", "relative_energy_ev": 0.001}
{"conformer": "3", "shape": "C1-N2-C3-C4 -5°; C3-C4-C5-O6 -180°; C1-N2-C7-C8 -68°; N2-C7-C8-C9 -151°", "relative_energy_ev": 0.005}
{"conformer": "4", "shape": "C1-N2-C3-C4 -164°; C3-C4-C5-O6 -180°; C1-N2-C7-C8 79°; N2-C7-C8-C9 -88°", "relative_energy_ev": 0.019}

**CN(/C=C\C=O)CC1CC1**

{"conformer": "1", "shape": "C1-N2-C3-C4 -1°; C3-C4-C5-O6 -180°; C1-N2-C7-C8 -73°; N2-C7-C8-C9 156°", "relative_energy_ev": 0.000}
{"conformer": "2", "shape": "C1-N2-C3-C4 1°; C3-C4-C5-O6 179°; C1-N2-C7-C8 70°; N2-C7-C8-C9 149°", "relative_energy_ev": 0.007}
{"conformer": "3", "shape": "C1-N2-C3-C4 -165°; C3-C4-C5-O6 -179°; C1-N2-C7-C8 78°; N2-C7-C8-C9 -90°", "relative_energy_ev": 0.024}